Calculated isomers (gas phase, 298.15 K)

**C5H9O5P (±0.9 kJ/mol)**

isomer: ΔH relative to the lowest isomer listed (kJ/mol)
CC(=O)C/C=C/OP(=O)(O)O: 14.9
CC(=O)C/C=C\OP(=O)(O)O: 0.0

**C14H13FN4O3 (±4 kJ/mol)**

O=C(Nc1onnc1NC(=O)C1(F)CCC1)c1ccccc1: 91.8
CC(=O)Nc1ccc([C@@H](F)Oc2cncnn2)cc1C(C)=O: 0.0